Calculated bonds broken and formed (gas phase, 298.15 K, bond dissociation enthalpies in kcal/mol, ±0.5 kcal/mol):

CCC1C=C(OC)C1 + C -> CC + CCC1C=C(O)C1: ΔH -6.0 kcal/mol
  broken: C-O in CCC1C=C(OC)C1 58.5, C-H in C 104.7
  formed: C-C in CC 90.0, O-H in CCC1C=C(O)C1 79.2